Conformers (calculated, gas phase, atoms numbered as in the SMILES, hydrogens last, ±0.4 kJ/mol)

**COc1nc(-c2ccccc2)c[nH]1**

| conformer | shape | relative energy (kJ/mol) |
| --- | --- | --- |
| 1 | C1-O2-C3-N4 0°; N4-C5-C6-C7 -180° | 0.0 |
| 2 | C1-O2-C3-N4 179°; N4-C5-C6-C7 180° | 24.6 |

**CC(C)(C)CC(=O)/C=C/O**

| conformer | shape | relative energy (kJ/mol) |
| --- | --- | --- |
| 1 | C1-C2-C5-C6 180°; C2-C5-C6-O7 0°; C5-C6-C8-C9 180°; C8-C9-O10-H24 0° | 0.0 |
| 2 | C1-C2-C5-C6 177°; C2-C5-C6-O7 83°; C5-C6-C8-C9 -179°; C8-C9-O10-H24 0° | 0.2 |
| 3 | C1-C2-C5-C6 -60°; C2-C5-C6-O7 -78°; C5-C6-C8-C9 1°; C8-C9-O10-H24 0° | 0.7 |
| 4 | C1-C2-C5-C6 -180°; C2-C5-C6-O7 0°; C5-C6-C8-C9 0°; C8-C9-O10-H24 0° | 1.0 |
| 5 | C1-C2-C5-C6 61°; C2-C5-C6-O7 -1°; C5-C6-C8-C9 180°; C8-C9-O10-H24 180° | 2.5 |

**CCc1cc(NC(C)=O)ccn1**

| conformer | shape | relative energy (kJ/mol) |
| --- | --- | --- |
| 1 | C1-C2-C3-C4 108°; C4-C5-N6-C7 0°; C5-N6-C7-C8 -177° | 0.0 |
| 2 | C1-C2-C3-C4 -113°; C4-C5-N6-C7 -178°; C5-N6-C7-C8 177° | 0.1 |

**COC(=O)[C@@H]1CN(C(C)(C)C)CCO1**

| conformer | shape | relative energy (kJ/mol) |
| --- | --- | --- |
| 1 | C1-O2-C3-O4 -1°; O2-C3-C5-C6 -54°; C6-N7-C8-C9 -63°; C3 on C5 axial; C8 on N7 equatorial | 0.0 |
| 2 | C1-O2-C3-O4 1°; O2-C3-C5-C6 138°; C6-N7-C8-C9 -60°; C3 on C5 axial; C8 on N7 equatorial | 1.6 |
| 3 | C1-O2-C3-O4 1°; O2-C3-C5-C6 154°; C6-N7-C8-C9 -58°; C3 on C5 equatorial; C8 on N7 equatorial | 4.6 |
| 4 | C1-O2-C3-O4 0°; O2-C3-C5-C6 -67°; C6-N7-C8-C9 62°; C3 on C5 equatorial; C8 on N7 equatorial | 5.5 |

**C[C@@H](NO)O[C@@H](CO)Cc1ccnnn1**

| conformer | shape | relative energy (kJ/mol) |
| --- | --- | --- |
| 1 | C1-C2-N3-O4 177°; C2-N3-O4-H21 122°; C1-C2-O5-C6 131°; C2-O5-C6-C7 131°; O5-C6-C7-O8 -74°; hydrogen bond O8-H···O4 1.91 Å | 0.0 |
| 2 | C1-C2-N3-O4 180°; C2-N3-O4-H21 125°; C1-C2-O5-C6 148°; C2-O5-C6-C7 123°; O5-C6-C7-O8 55° | 0.8 |
| 3 | C1-C2-N3-O4 178°; C2-N3-O4-H21 126°; C1-C2-O5-C6 145°; C2-O5-C6-C7 149°; O5-C6-C7-O8 63° | 4.5 |
| 4 | C1-C2-N3-O4 -62°; C2-N3-O4-H21 -121°; C1-C2-O5-C6 148°; C2-O5-C6-C7 91°; O5-C6-C7-O8 -72° | 8.9 |
| 5 | C1-C2-N3-O4 -168°; C2-N3-O4-H21 -122°; C1-C2-O5-C6 144°; C2-O5-C6-C7 143°; O5-C6-C7-O8 171°; hydrogen bond O8-H···N15 2.13 Å | 9.3 |

**C=C(C)/C=N/OC(=O)C[S@@](C)=O**

| conformer | shape | relative energy (kJ/mol) |
| --- | --- | --- |
| 1 | C1-C2-C4-N5 179°; C4-N5-O6-C7 174°; N5-O6-C7-O8 0°; O6-C7-C9-S10 96°; C7-C9-S10-C11 74° | 0.0 |
| 2 | C1-C2-C4-N5 180°; C4-N5-O6-C7 -164°; N5-O6-C7-O8 2°; O6-C7-C9-S10 -95°; C7-C9-S10-C11 -64° | 0.1 |
| 3 | C1-C2-C4-N5 179°; C4-N5-O6-C7 -171°; N5-O6-C7-O8 -1°; O6-C7-C9-S10 -96°; C7-C9-S10-C11 -65° | 0.3 |
| 4 | C1-C2-C4-N5 180°; C4-N5-O6-C7 180°; N5-O6-C7-O8 -179°; O6-C7-C9-S10 175°; C7-C9-S10-C11 71° | 1.7 |
| 5 | C1-C2-C4-N5 -179°; C4-N5-O6-C7 -176°; N5-O6-C7-O8 0°; O6-C7-C9-S10 155°; C7-C9-S10-C11 75° | 2.2 |